# Calculated conformers (gas phase, atoms numbered as in the SMILES, hydrogens last, machine-learned potential, ±0.4 kJ/mol)

## CC[C@@H]1CC[C@@H]1S

conformer	shape	energy above the lowest (kJ/mol)
1	C1-C2-C3-C4 -76°; C5-C6-S7-H19 -52°	0.00
2	C1-C2-C3-C4 -68°; C5-C6-S7-H19 -166°	2.95
3	C1-C2-C3-C4 -68°; C5-C6-S7-H19 70°	4.15
4	C1-C2-C3-C4 -175°; C5-C6-S7-H19 -52°	4.21
5	C1-C2-C3-C4 38°; C5-C6-S7-H19 -53°	9.54

## CC[C@@H]1CC[C@@H]1c1ccc(C#N)cc1

conformer	shape	energy above the lowest (kJ/mol)
1	C1-C2-C3-C4 -75°; C5-C6-C7-C8 -167°	0.00
2	C1-C2-C3-C4 -68°; C5-C6-C7-C8 164°	1.00
3	C1-C2-C3-C4 -180°; C5-C6-C7-C8 -28°	1.18
4	C1-C2-C3-C4 -179°; C5-C6-C7-C8 159°	1.94
5	C1-C2-C3-C4 48°; C5-C6-C7-C8 19°	5.57

## CC[C@@H]1CC[C@H]1c1ccc(N)cc1

conformer	shape	energy above the lowest (kJ/mol)
1	C1-C2-C3-C4 173°; C5-C6-C7-C8 -124°; C9-C10-N11-H27 -155°	0.00
2	C1-C2-C3-C4 -68°; C5-C6-C7-C8 50°; C9-C10-N11-H27 -156°	0.45
3	C1-C2-C3-C4 -67°; C5-C6-C7-C8 131°; C9-C10-N11-H27 -27°	3.41
4	C1-C2-C3-C4 62°; C5-C6-C7-C8 -28°; C9-C10-N11-H27 155°	8.38

## CN(C)[C@@H]1CC[C@@H]1F

conformer	shape	energy above the lowest (kJ/mol)
1	C1-N2-C4-C5 -70°	0.00
2	C1-N2-C4-C5 -68°	0.63
3	C1-N2-C4-C5 -179°	6.19
4	C1-N2-C4-C5 180°	6.63